Bonds broken and formed (calculated, gas phase, 298.15 K, bond dissociation enthalpies in kJ/mol, from a machine-learned potential, ±2 kJ/mol):

CCOc1nnn[nH]1 + methane, C -> CCOC + c1nnn[nH]1; broken O-C in CCOc1nnn[nH]1 474.5, C-H in methane, C 438.0; formed O-C in CCOC 350.4, C-H in c1nnn[nH]1 507.1; ΔH 912.5 - 857.5 = 55.0 kJ/mol

CCOc1nnns1 + methane, C -> CCCOc1nnns1 + hydrogen, [H][H]; broken C-H in CCOc1nnns1 431.2, C-H in methane, C 438.0; formed C-C in CCCOc1nnns1 380.7, H-H in hydrogen, [H][H] 435.4; ΔH 869.2 - 816.1 = 53.1 kJ/mol

CCOc1nnsn1 + chloromethane, CCl -> CCCOc1nnsn1 + hydrogen chloride, Cl; broken C-H in CCOc1nnsn1 432.9, C-Cl in chloromethane, CCl 349.7; formed C-C in CCCOc1nnsn1 382.6, H-Cl in hydrogen chloride, Cl 431.1; ΔH 782.6 - 813.7 = -31.1 kJ/mol